Geometry (computed, isolated molecules, Å, at the energy minimum)

C#CCCCl, C4H5Cl

10
C4H5Cl
C 2.283 0.521 0.085
C 1.195 0.119 -0.240
C -0.146 -0.345 -0.590
C -1.138 0.031 0.500
Cl -2.769 -0.549 0.074
H 3.249 0.868 0.357
H -0.458 0.098 -1.535
H -0.144 -1.426 -0.722
H -0.872 -0.424 1.448
H -1.200 1.108 0.622

Rotational constants (GHz): 26.631, 1.504, 1.449

C=CCNc1cccc(C)c1, C10H13N

24
C10H13N
C 0.047 1.375 2.766
C 1.079 0.537 2.727
C 1.945 0.297 1.522
N 1.552 1.041 0.346
C 0.636 0.513 -0.559
C 0.593 1.016 -1.865
C -0.326 0.518 -2.772
C -1.217 -0.487 -2.403
C -1.189 -0.994 -1.108
C -2.165 -2.054 -0.678
C -0.264 -0.491 -0.193
H -0.533 1.500 3.669
H -0.234 1.948 1.893
H 1.345 -0.038 3.607
H 2.970 0.581 1.771
H 1.969 -0.779 1.310
H 2.302 1.540 -0.097
H 1.288 1.793 -2.161
H -0.344 0.911 -3.779
H -1.929 -0.874 -3.120
H -3.067 -1.603 -0.261
H -2.463 -2.676 -1.520
H -1.734 -2.697 0.088
H -0.261 -0.875 0.817

Rotational constants (GHz): 1.824, 0.754, 0.592